Calculated conformers (gas phase, atoms numbered as in the SMILES, hydrogens last, from a machine-learned potential, ±0.4 kJ/mol)

**O=C(Br)/C=C\[C@@H](O)C(=O)O**

conformer  shape                                                                                                                                                       energy above the lowest (kJ/mol)
1          O1-C2-C4-C5 24°; C4-C5-C6-O7 147°; C5-C6-O7-H14 113°; C5-C6-C8-O9 -108°; C6-C8-O10-H15 4°; hydrogen bond O7-H···O9 2.00 Å; hydrogen bond O10-H···O1 1.82 Å  0.0
2          O1-C2-C4-C5 7°; C4-C5-C6-O7 144°; C5-C6-O7-H14 128°; C5-C6-C8-O9 -124°; C6-C8-O10-H15 178°; hydrogen bond O7-H···O9 2.04 Å                                  5.5
3          O1-C2-C4-C5 -12°; C4-C5-C6-O7 65°; C5-C6-O7-H14 -76°; C5-C6-C8-O9 41°; C6-C8-O10-H15 6°; hydrogen bond O7-H···O1 1.95 Å; hydrogen bond O10-H···O7 1.92 Å    5.6

**O=C(Br)/C=C/[C@@H](O)[C@@H]1CO1**

conformer  shape                                                                                                     energy above the lowest (kJ/mol)
1          O1-C2-C4-C5 179°; C4-C5-C6-O7 -2°; C5-C6-O7-H14 164°; C5-C6-C8-C9 -89°; hydrogen bond O7-H···O10 2.18 Å   0.0
2          O1-C2-C4-C5 2°; C4-C5-C6-O7 -1°; C5-C6-O7-H14 164°; C5-C6-C8-C9 -88°; hydrogen bond O7-H···O10 2.18 Å     1.8
3          O1-C2-C4-C5 178°; C4-C5-C6-O7 135°; C5-C6-O7-H14 160°; C5-C6-C8-C9 -85°; hydrogen bond O7-H···O10 2.15 Å  4.9
4          O1-C2-C4-C5 0°; C4-C5-C6-O7 136°; C5-C6-O7-H14 161°; C5-C6-C8-C9 -85°; hydrogen bond O7-H···O10 2.16 Å    6.6
5          O1-C2-C4-C5 3°; C4-C5-C6-O7 -132°; C5-C6-O7-H14 168°; C5-C6-C8-C9 -87°; hydrogen bond O7-H···O10 2.19 Å   11.0

**O=C(Br)/C=C/[C@@H](O)[C@H]1CO1**

conformer  shape                                                                                                     energy above the lowest (kJ/mol)
1          O1-C2-C4-C5 179°; C4-C5-C6-O7 1°; C5-C6-O7-H14 84°; C5-C6-C8-C9 -159°; hydrogen bond O7-H···O10 2.15 Å    0.0
2          O1-C2-C4-C5 179°; C4-C5-C6-O7 -4°; C5-C6-O7-H14 177°; C5-C6-C8-C9 100°                                    0.9
3          O1-C2-C4-C5 1°; C4-C5-C6-O7 -3°; C5-C6-O7-H14 177°; C5-C6-C8-C9 99°                                       2.7
4          O1-C2-C4-C5 180°; C4-C5-C6-O7 122°; C5-C6-O7-H14 80°; C5-C6-C8-C9 -153°; hydrogen bond O7-H···O10 2.18 Å  4.3
5          O1-C2-C4-C5 0°; C4-C5-C6-O7 122°; C5-C6-O7-H14 79°; C5-C6-C8-C9 -152°; hydrogen bond O7-H···O10 2.19 Å    5.9

**O=C(Br)/C=C\[C@@H](O)[C@@H]1CO1**

conformer  shape                                                                                                      energy above the lowest (kJ/mol)
1          O1-C2-C4-C5 14°; C4-C5-C6-O7 157°; C5-C6-O7-H14 162°; C5-C6-C8-C9 -84°; hydrogen bond O7-H···O10 2.16 Å    0.0
2          O1-C2-C4-C5 -13°; C4-C5-C6-O7 69°; C5-C6-O7-H14 -73°; C5-C6-C8-C9 133°; hydrogen bond O7-H···O1 2.03 Å     10.0
3          O1-C2-C4-C5 -6°; C4-C5-C6-O7 -43°; C5-C6-O7-H14 63°; C5-C6-C8-C9 139°; hydrogen bond O7-H···O1 1.88 Å      15.0
4          O1-C2-C4-C5 14°; C4-C5-C6-O7 147°; C5-C6-O7-H14 -172°; C5-C6-C8-C9 35°                                     15.3
5          O1-C2-C4-C5 -150°; C4-C5-C6-O7 141°; C5-C6-O7-H14 163°; C5-C6-C8-C9 -84°; hydrogen bond O7-H···O10 2.17 Å  15.6